# Geometry and vibrations, calculated (gas phase, Å, at the energy minimum)

## Cl[C@@H]1CC[C@@H](c2cccs2)CC1, C10H13ClS

25
Cl[C@@H]1CC[C@@H](c2cccs2)CC1 C10H13ClS
H 0.6995 -0.9891 2.9425
C 0.7518 1.4826 -2.2150
C 0.3551 2.2152 -0.9475
C 0.2491 0.0094 0.2777
H 1.7601 -0.3094 -2.8369
C -2.2611 -2.3456 2.2141
C -0.5423 -0.8757 1.1904
C -0.4909 1.3079 -0.0579
S -2.0674 -1.5303 0.7194
H -3.1419 -2.9368 2.3973
Cl 1.7664 2.5489 -3.2439
C -0.2170 -1.2857 2.4537
H 2.4351 0.4547 -1.4045
C 1.5000 0.1990 -1.9091
H -0.7612 1.8282 0.8616
H -0.1327 1.2667 -2.8142
H -0.1878 3.1256 -1.1987
H 1.2040 -1.6168 -0.7771
H -1.4271 1.0594 -0.5672
H 1.2643 2.5128 -0.4193
C -1.2010 -2.1278 3.0437
C 0.6555 -0.7049 -1.0149
H 1.1636 0.2729 0.8205
H -1.1244 -2.5501 4.0337
H -0.2498 -1.0111 -1.5483

Harmonic vibrations (cm^-1): 23, 55, 89, 156, 225, 239, 246, 282, 326, 416, 444, 453, 467, 533, 603, 643, 702, 707, 758, 784, 801, 838, 852, 873, 912, 914, 916, 980, 1005, 1040, 1060, 1074, 1098, 1118, 1122, 1173, 1210, 1218, 1238, 1253, 1286, 1304, 1322, 1326, 1335, 1374, 1381, 1385, 1390, 1413, 1485, 1486, 1491, 1497, 1507, 1579, 3010, 3022, 3029, 3039, 3040, 3073, 3085, 3088, 3099, 3105, 3205, 3223, 3255
Zero-point energy: 548.4 kJ/mol
Entropy at 298.15 K (vibrations below 60 cm^-1 counted as 60): 438.9 J/(mol K)
Rotational constants (GHz): 2.433, 0.296, 0.295

## CN(C)[C@H](C=O)S[C@H]1N[C@@](F)(CSc2nnno2)CO1, C9H14FN5O3S2

34
CN(C)[C@H](C=O)S[C@H]1N[C@@](F)(CSc2nnno2)CO1 C9H14FN5O3S2
H 2.5571 0.7365 -1.0393
H 0.3439 -0.5802 0.1056
C 1.2486 -0.1344 0.5281
H 0.8980 -2.7264 0.5654
H 3.8204 0.2269 0.8867
C -0.7203 1.3739 -2.9509
N -0.0998 0.2262 -2.8917
C 1.7559 -2.3989 1.1493
C -2.5283 0.3570 -1.2344
O -0.1066 2.2621 -3.7120
S 0.7077 0.5683 2.1528
H -1.7154 -0.3432 -1.4121
C 3.4494 -0.7029 1.3179
N 1.0105 0.4192 -3.6779
H 2.5387 -3.1511 1.0736
H -0.8781 1.7333 0.2551
H -3.4592 -0.0634 -1.6077
H 4.2246 -1.4590 1.2136
S -2.1809 1.8681 -2.1798
C -2.6663 0.6468 0.2477
O 1.0413 1.9860 -0.5862
H -3.5700 -0.4555 1.8535
N -1.5794 1.3118 0.8518
N 2.2580 -1.1452 0.6105
F -3.8542 1.3839 0.3798
H -3.0549 -1.5127 0.5093
C 1.6665 0.9646 -0.4325
H 3.2632 -0.5403 2.3874
H -1.4760 0.8384 2.9013
O -1.5291 -0.8155 1.6763
C -1.0708 0.5048 1.9407
C -2.8051 -0.6306 1.0929
N 1.0617 1.5596 -4.1723
H 1.4488 -2.3080 2.1978

Harmonic vibrations (cm^-1): 19, 38, 39, 56, 61, 82, 114, 122, 143, 155, 168, 182, 198, 210, 237, 250, 253, 258, 279, 286, 337, 379, 382, 417, 451, 471, 506, 514, 538, 577, 586, 650, 651, 670, 693, 721, 726, 761, 840, 862, 889, 896, 962, 975, 982, 990, 1026, 1053, 1069, 1074, 1075, 1089, 1102, 1121, 1126, 1182, 1186, 1199, 1208, 1216, 1252, 1278, 1302, 1314, 1326, 1330, 1357, 1363, 1377, 1396, 1438, 1447, 1464, 1471, 1475, 1486, 1487, 1499, 1509, 1515, 1526, 1768, 2979, 2980, 2992, 3019, 3041, 3054, 3079, 3082, 3089, 3126, 3132, 3133, 3150, 3515
Zero-point energy: 664.2 kJ/mol
Entropy at 298.15 K (vibrations below 60 cm^-1 counted as 60): 615.2 J/(mol K)
Rotational constants (GHz): 0.352, 0.280, 0.183

## CN(C)[C@H](C=O)S[C@@H]1N[C@](F)(CSc2nnno2)CO1, C9H14FN5O3S2

34
CN(C)[C@H](C=O)S[C@@H]1N[C@](F)(CSc2nnno2)CO1 C9H14FN5O3S2
C -1.3028 3.0880 0.5606
F 0.7753 -3.8732 -0.5336
H 1.2292 2.3282 0.8137
O -1.4164 -2.4060 0.8492
C -1.2315 -2.6044 -0.5486
H -0.4133 0.5287 0.1592
H 0.1427 -2.5968 2.1591
C 0.7910 -2.1939 -2.1152
S 0.3656 -0.5239 -2.6486
N 2.9150 2.0467 -1.4253
H -3.1071 0.7883 1.6666
O -2.8927 0.1185 -0.2290
C 1.6836 0.3355 -1.9463
H 1.6420 -1.6294 0.4977
H 0.3518 -2.8597 -2.8563
C 0.2722 -2.5658 -0.7359
H 1.0662 1.7551 2.4866
H -1.6370 -3.5746 -0.8244
N -0.7657 2.1403 1.5328
H 1.8718 -2.3096 -2.1443
C -0.9811 0.7837 1.0642
H -0.8072 3.0008 -0.4174
H 0.7465 3.4492 2.0998
N 3.4361 1.0064 -0.9887
O 1.6994 1.6497 -2.0964
H -2.3708 2.9342 0.4200
C -0.2351 -1.8895 1.4151
S -0.5100 -0.3793 2.3860
H -1.1527 4.0975 0.9366
N 0.6558 -1.6924 0.2944
C 0.6486 2.4262 1.7427
C -2.4551 0.5490 0.8098
N 2.7084 -0.1233 -1.2793
H -1.7227 -1.8043 -1.1049

Harmonic vibrations (cm^-1): 20, 35, 43, 54, 65, 72, 83, 111, 123, 128, 177, 192, 207, 221, 239, 251, 260, 283, 296, 320, 326, 373, 394, 410, 426, 454, 462, 494, 508, 515, 620, 632, 640, 667, 725, 741, 788, 807, 822, 828, 882, 887, 937, 966, 984, 1005, 1022, 1057, 1064, 1068, 1069, 1091, 1097, 1113, 1124, 1157, 1181, 1211, 1242, 1242, 1256, 1298, 1300, 1302, 1312, 1317, 1352, 1372, 1385, 1400, 1439, 1445, 1450, 1472, 1475, 1479, 1493, 1499, 1510, 1515, 1518, 1772, 2959, 2963, 2965, 2996, 3022, 3058, 3084, 3090, 3098, 3132, 3134, 3148, 3153, 3593
Zero-point energy: 663.7 kJ/mol
Entropy at 298.15 K (vibrations below 60 cm^-1 counted as 60): 619.3 J/(mol K)
Rotational constants (GHz): 0.322, 0.313, 0.212

## CN(C)[C@H](C=O)S[C@@H]1N[C@@](F)(CSc2nnno2)CO1, C9H14FN5O3S2

34
CN(C)[C@H](C=O)S[C@@H]1N[C@@](F)(CSc2nnno2)CO1 C9H14FN5O3S2
C -1.1150 -1.0251 -1.1588
O -2.8306 0.0545 -0.0785
H 2.6530 1.4259 -0.8487
H -0.8250 1.8770 -0.5165
C -0.5256 -2.2732 -1.7993
H -1.5713 3.9848 0.4900
C 1.8098 1.8942 1.5975
S -1.3637 1.3878 1.7257
H -3.0385 -1.9103 -0.7306
C -0.5205 3.6510 0.5581
C 0.6572 -3.5911 0.2063
N 2.0252 -4.0229 1.8325
N 1.6686 -2.7799 0.0714
O 0.3842 4.4333 0.7029
H 0.1773 -0.2901 0.2621
S -0.7367 -3.7580 -0.7988
H 1.9464 3.0521 -0.8681
H -1.0211 -2.4747 -2.7479
N 1.0085 1.6188 0.4078
F -0.7015 0.0157 -2.0315
C -0.3381 2.1475 0.4279
C -2.6269 -0.9498 -1.0575
H 1.1184 1.6990 -1.6786
N 2.4848 -3.1070 1.1282
H 0.5352 -2.1239 -1.9837
H 1.2466 1.6150 2.4853
N -0.7118 -0.7831 0.1718
O 0.7619 -4.3997 1.2465
H 2.1068 2.9421 1.6740
H 2.7031 1.2733 1.5530
H -3.0838 -0.6342 -1.9902
C 1.7183 1.9834 -0.8156
C -1.8105 -0.1435 0.8812
H -2.1847 -0.7888 1.6819

Harmonic vibrations (cm^-1): 17, 29, 41, 54, 73, 83, 103, 114, 123, 140, 171, 209, 211, 228, 236, 246, 249, 266, 293, 310, 350, 373, 388, 400, 425, 440, 465, 491, 507, 636, 642, 669, 688, 716, 725, 732, 741, 789, 809, 849, 878, 890, 927, 956, 983, 986, 1005, 1025, 1067, 1072, 1075, 1094, 1106, 1123, 1130, 1152, 1185, 1197, 1238, 1246, 1251, 1301, 1302, 1306, 1324, 1338, 1366, 1377, 1391, 1402, 1438, 1441, 1452, 1469, 1483, 1493, 1502, 1504, 1509, 1518, 1533, 1779, 2937, 3011, 3018, 3021, 3026, 3028, 3081, 3092, 3102, 3128, 3132, 3148, 3148, 3382
Zero-point energy: 664.5 kJ/mol
Entropy at 298.15 K (vibrations below 60 cm^-1 counted as 60): 614.9 J/(mol K)
Rotational constants (GHz): 0.453, 0.199, 0.170

## C=C[C@H](CF)N/C=C\O, C6H10FNO

19
C=C[C@H](CF)N/C=C\O C6H10FNO
C -0.3446 2.1435 1.5653
H 1.3553 -0.3230 1.4366
C -0.9635 0.0803 -2.2849
H 1.2972 -0.2418 -1.0316
F 1.8756 -2.3424 0.4612
C -0.8272 -0.3419 -1.0304
H 1.3238 1.9757 0.2880
N 0.5463 0.0329 0.9419
C 0.6705 -2.0949 -0.1883
H -1.7020 -0.5311 -0.4174
H -1.1375 0.5971 2.2075
C 0.4944 -0.6031 -0.3745
H -0.1272 -2.5023 0.4325
H -1.9386 0.2318 -2.7238
O -1.3033 1.5468 2.3086
H -0.1005 0.2920 -2.9025
H 0.6969 -2.6026 -1.1501
H -0.3959 3.2208 1.5761
C 0.5802 1.4622 0.8858

Harmonic vibrations (cm^-1): 33, 62, 75, 118, 171, 219, 274, 319, 371, 442, 530, 558, 663, 683, 726, 748, 883, 891, 940, 951, 974, 1018, 1048, 1050, 1118, 1152, 1157, 1186, 1227, 1276, 1300, 1316, 1361, 1376, 1419, 1433, 1449, 1482, 1507, 1697, 1720, 2979, 3067, 3134, 3145, 3156, 3156, 3234, 3241, 3516, 3683
Zero-point energy: 414.1 kJ/mol
Entropy at 298.15 K (vibrations below 60 cm^-1 counted as 60): 414.3 J/(mol K)
Rotational constants (GHz): 1.978, 1.055, 0.791

## COCc1cc(C(C)(C)C)c(OC(F)(F)F)[nH]1, C11H16F3NO2

33
COCc1cc(C(C)(C)C)c(OC(F)(F)F)[nH]1 C11H16F3NO2
C 1.6962 -2.0997 -0.1598
C -0.0869 -0.4260 -0.5538
H -1.0333 2.4745 4.1204
C 1.5458 -1.0045 -2.3928
H 0.3792 -3.4258 -2.1465
C -0.2014 -2.6201 -1.6951
F 2.5529 1.5831 -0.3537
H 0.9044 -0.5300 -3.1347
H 2.0510 -1.8470 -2.8667
H -0.7842 -3.0432 -0.8777
C -1.6360 0.5676 0.7981
H -1.1178 2.5238 0.1839
H -0.3633 1.3152 2.9494
F 2.3834 2.9921 -1.9733
H -1.4019 -1.5940 0.8397
N -1.0035 1.5332 0.0626
H 2.3811 -1.3342 0.2045
C -1.0983 -0.6412 0.4396
H -2.9715 0.0484 2.3515
F 1.2993 3.3089 -0.1404
H -3.5921 1.3013 1.2644
H 2.3071 -0.2889 -2.0891
C 1.7201 2.3843 -1.0106
H -1.5723 0.7799 4.1363
C -0.0606 0.9337 -0.7270
C -1.2588 1.6127 3.5002
H 2.2829 -2.9078 -0.6001
H -0.8949 -2.2342 -2.4421
C -2.7000 0.9378 1.7736
H 1.1486 -2.5003 0.6935
C 0.7366 -1.5141 -1.2013
O -2.3027 1.9959 2.6265
O 0.6909 1.7184 -1.5794

Harmonic vibrations (cm^-1): 17, 32, 44, 53, 71, 106, 124, 143, 168, 211, 238, 242, 263, 279, 295, 300, 325, 363, 367, 373, 396, 444, 450, 473, 492, 538, 574, 591, 641, 653, 680, 708, 757, 793, 819, 858, 920, 941, 945, 956, 962, 1016, 1033, 1050, 1055, 1120, 1136, 1161, 1186, 1204, 1221, 1226, 1248, 1255, 1262, 1273, 1303, 1310, 1342, 1389, 1398, 1403, 1430, 1453, 1477, 1486, 1490, 1491, 1495, 1498, 1502, 1508, 1514, 1517, 1526, 1574, 1659, 3004, 3017, 3026, 3031, 3039, 3066, 3090, 3102, 3106, 3112, 3112, 3116, 3134, 3147, 3243, 3665
Zero-point energy: 698.8 kJ/mol
Entropy at 298.15 K (vibrations below 60 cm^-1 counted as 60): 563.8 J/(mol K)
Rotational constants (GHz): 0.517, 0.394, 0.261